## Bonds broken and formed (computed, isolated molecules, 298.15 K, bond dissociation enthalpies in kcal/mol, machine-learned potential, ±0.5 kcal/mol)

O=C(O)CC1C=CC1 + hydrogen, [H][H] -> water, O + O=CCC1C=CC1; broken O-C in O=C(O)CC1C=CC1 109.3, H-H in hydrogen, [H][H] 104.1; formed O-H in water, O 118.6, C-H in O=CCC1C=CC1 89.0; ΔH 213.4 - 207.6 = 5.8 kcal/mol